Conformers, calculated (gas phase, atoms numbered as in the SMILES, hydrogens last, from a machine-learned potential, ±0.1 kcal/mol):

**COC(C=O)(Cc1ccc(Cl)cc1)OC**

conformer	shape	ΔE (kcal/mol)
1	C1-O2-C3-C4 -55°; O2-C3-C4-O5 -43°; O2-C3-C6-C7 173°; C3-C6-C7-C8 -98°; O2-C3-O14-C15 53°	0.00
2	C1-O2-C3-C4 -177°; O2-C3-C4-O5 -139°; O2-C3-C6-C7 -167°; C3-C6-C7-C8 -74°; O2-C3-O14-C15 57°	0.63
3	C1-O2-C3-C4 172°; O2-C3-C4-O5 -156°; O2-C3-C6-C7 64°; C3-C6-C7-C8 -112°; O2-C3-O14-C15 58°	1.38
4	C1-O2-C3-C4 65°; O2-C3-C4-O5 -127°; O2-C3-C6-C7 -176°; C3-C6-C7-C8 -19°; O2-C3-O14-C15 -67°	1.80
5	C1-O2-C3-C4 164°; O2-C3-C4-O5 157°; O2-C3-C6-C7 -52°; C3-C6-C7-C8 -92°; O2-C3-O14-C15 -175°	1.89

**COC(C=O)(Cc1ccc([N+](=O)[O-])cc1)OC**

conformer	shape	ΔE (kcal/mol)
1	C1-O2-C3-C4 54°; O2-C3-C4-O5 49°; O2-C3-C6-C7 -176°; C3-C6-C7-C8 -83°; C9-C10-N11-O12 0°	0.00
2	C1-O2-C3-C4 174°; O2-C3-C4-O5 -173°; O2-C3-C6-C7 -63°; C3-C6-C7-C8 78°; C9-C10-N11-O12 -179°	0.07
3	C1-O2-C3-C4 66°; O2-C3-C4-O5 -159°; O2-C3-C6-C7 -69°; C3-C6-C7-C8 -99°; C9-C10-N11-O12 -1°	1.27
4	C1-O2-C3-C4 57°; O2-C3-C4-O5 38°; O2-C3-C6-C7 59°; C3-C6-C7-C8 -70°; C9-C10-N11-O12 -179°	1.35
5	C1-O2-C3-C4 -175°; O2-C3-C4-O5 10°; O2-C3-C6-C7 -54°; C3-C6-C7-C8 4°; C9-C10-N11-O12 1°	1.74

**COC(CB(O)O)(CC(=O)O)OC**

conformer	shape	ΔE (kcal/mol)
1	C1-O2-C3-C4 54°; O2-C3-C4-B5 173°; C3-C4-B5-O6 -70°; C4-B5-O6-H19 -3°; C4-B5-O7-H20 179°; hydrogen bond O6-H···O10 1.91 Å; hydrogen bond O11-H···O2 1.91 Å	0.00
2	C1-O2-C3-C4 54°; O2-C3-C4-B5 -78°; C3-C4-B5-O6 -37°; C4-B5-O6-H19 6°; C4-B5-O7-H20 176°; hydrogen bond O6-H···O12 1.90 Å	0.42
3	C1-O2-C3-C4 -178°; O2-C3-C4-B5 -164°; C3-C4-B5-O6 -165°; C4-B5-O6-H19 -176°; C4-B5-O7-H20 -3°; hydrogen bond O7-H···O12 2.02 Å	2.08

**COC(CB(O)O)(NC(C)=O)OC**

conformer	shape	ΔE (kcal/mol)
1	C1-O2-C3-C4 180°; O2-C3-C4-B5 -60°; C3-C4-B5-O6 -143°; C4-B5-O6-H19 -177°; C4-B5-O7-H20 -4°; hydrogen bond O7-H···O2 1.96 Å	0.00
2	C1-O2-C3-C4 -74°; O2-C3-C4-B5 -54°; C3-C4-B5-O6 -153°; C4-B5-O6-H19 -177°; C4-B5-O7-H20 -4°; hydrogen bond O7-H···O2 1.96 Å	1.53
3	C1-O2-C3-C4 176°; O2-C3-C4-B5 -44°; C3-C4-B5-O6 -149°; C4-B5-O6-H19 2°; C4-B5-O7-H20 -4°; hydrogen bond O7-H···O2 1.92 Å	2.95
4	C1-O2-C3-C4 -173°; O2-C3-C4-B5 -171°; C3-C4-B5-O6 119°; C4-B5-O6-H19 178°; C4-B5-O7-H20 -179°	3.58
5	C1-O2-C3-C4 178°; O2-C3-C4-B5 149°; C3-C4-B5-O6 34°; C4-B5-O6-H19 -180°; C4-B5-O7-H20 -179°	7.26

**COC(CB(O)O)(OC)C1CCC1**

conformer	shape	ΔE (kcal/mol)
1	C1-O2-C3-C4 -177°; O2-C3-C4-B5 61°; C3-C4-B5-O6 141°; C4-B5-O6-H19 177°; C4-B5-O7-H20 2°; hydrogen bond O7-H···O2 1.94 Å	0.00
2	C1-O2-C3-C4 -176°; O2-C3-C4-B5 -42°; C3-C4-B5-O6 -148°; C4-B5-O6-H19 -176°; C4-B5-O7-H20 -5°; hydrogen bond O7-H···O2 1.87 Å	0.57
3	C1-O2-C3-C4 56°; O2-C3-C4-B5 53°; C3-C4-B5-O6 121°; C4-B5-O6-H19 -4°; C4-B5-O7-H20 -178°	5.68

**COC(CB(O)O)(OC)c1ccc(C)cc1**

conformer	shape	ΔE (kcal/mol)
1	C1-O2-C3-C4 174°; O2-C3-C4-B5 54°; C3-C4-B5-O6 -42°; C4-B5-O6-H22 5°; C4-B5-O7-H23 177°; hydrogen bond O6-H···O2 1.94 Å	0.00
2	C1-O2-C3-C4 55°; O2-C3-C4-B5 -77°; C3-C4-B5-O6 148°; C4-B5-O6-H22 -2°; C4-B5-O7-H23 5°; hydrogen bond O7-H···O8 1.90 Å	2.44
3	C1-O2-C3-C4 55°; O2-C3-C4-B5 62°; C3-C4-B5-O6 110°; C4-B5-O6-H22 -178°; C4-B5-O7-H23 179°	6.48
4	C1-O2-C3-C4 180°; O2-C3-C4-B5 -16°; C3-C4-B5-O6 -84°; C4-B5-O6-H22 -180°; C4-B5-O7-H23 -178°	7.95
5	C1-O2-C3-C4 -64°; O2-C3-C4-B5 -160°; C3-C4-B5-O6 100°; C4-B5-O6-H22 -179°; C4-B5-O7-H23 178°	10.96